Conformers (computed, gas phase, atoms numbered as in the SMILES, hydrogens last, from a machine-learned potential, ±0.1 kcal/mol):

CS[C@H]1CCC[C@H](N[C@H]2CCCO2)N1:

| conformer | shape | relative energy (kcal/mol) |
| --- | --- | --- |
| 1 | C1-S2-C3-C4 73°; C6-C7-N8-C9 79°; C7-N8-C9-C10 174°; S2 on C3 axial; N8 on C7 equatorial | 0.00 |
| 2 | C1-S2-C3-C4 170°; C6-C7-N8-C9 66°; C7-N8-C9-C10 157°; S2 on C3 equatorial; N8 on C7 axial | 1.67 |
| 3 | C1-S2-C3-C4 175°; C6-C7-N8-C9 175°; C7-N8-C9-C10 -50°; S2 on C3 equatorial; N8 on C7 axial | 3.16 |
| 4 | C1-S2-C3-C4 173°; C6-C7-N8-C9 -178°; C7-N8-C9-C10 -43°; S2 on C3 equatorial; N8 on C7 axial | 3.32 |
| 5 | C1-S2-C3-C4 171°; C6-C7-N8-C9 89°; C7-N8-C9-C10 -69°; S2 on C3 equatorial; N8 on C7 axial | 3.75 |

CS[C@H]1CCC[C@H](N[C@@H]2CCCO2)N1:

| conformer | shape | relative energy (kcal/mol) |
| --- | --- | --- |
| 1 | C1-S2-C3-C4 -176°; C6-C7-N8-C9 78°; C7-N8-C9-C10 -176°; S2 on C3 axial; N8 on C7 equatorial | 0.00 |
| 2 | C1-S2-C3-C4 -175°; C6-C7-N8-C9 79°; C7-N8-C9-C10 -171°; S2 on C3 axial; N8 on C7 equatorial | 0.03 |
| 3 | C1-S2-C3-C4 73°; C6-C7-N8-C9 90°; C7-N8-C9-C10 69°; S2 on C3 axial; N8 on C7 equatorial | 0.86 |
| 4 | C1-S2-C3-C4 72°; C6-C7-N8-C9 160°; C7-N8-C9-C10 -174°; S2 on C3 axial; N8 on C7 equatorial; hydrogen bond N14-H···O13 2.17 Å | 1.43 |
| 5 | C1-S2-C3-C4 175°; C6-C7-N8-C9 -64°; C7-N8-C9-C10 -161°; S2 on C3 axial; N8 on C7 equatorial | 2.15 |

CS[C@H]1CCC[C@@H](N[C@H]2CCCO2)N1:

| conformer | shape | relative energy (kcal/mol) |
| --- | --- | --- |
| 1 | C1-S2-C3-C4 173°; C6-C7-N8-C9 -163°; C7-N8-C9-C10 -180°; S2 on C3 equatorial; N8 on C7 equatorial; hydrogen bond N14-H···O13 2.12 Å | 0.00 |
| 2 | C1-S2-C3-C4 173°; C6-C7-N8-C9 -142°; C7-N8-C9-C10 -63°; S2 on C3 equatorial; N8 on C7 equatorial | 1.97 |
| 3 | C1-S2-C3-C4 -61°; C6-C7-N8-C9 49°; C7-N8-C9-C10 165°; S2 on C3 equatorial; N8 on C7 equatorial | 2.25 |
| 4 | C1-S2-C3-C4 169°; C6-C7-N8-C9 49°; C7-N8-C9-C10 164°; S2 on C3 equatorial; N8 on C7 equatorial | 3.81 |
| 5 | C1-S2-C3-C4 172°; C6-C7-N8-C9 -90°; C7-N8-C9-C10 -64°; S2 on C3 equatorial; N8 on C7 equatorial | 3.94 |

CS[C@H]1CCC[C@H](OC[C@]2(F)Cc3ccncc3S2)NC1:

| conformer | shape | relative energy (kcal/mol) |
| --- | --- | --- |
| 1 | C1-S2-C3-C4 168°; C6-C7-O8-C9 168°; C7-O8-C9-C10 177°; O8-C9-C10-F11 65° | 0.00 |
| 2 | C1-S2-C3-C4 71°; C6-C7-O8-C9 173°; C7-O8-C9-C10 -179°; O8-C9-C10-F11 -66° | 1.41 |
| 3 | C1-S2-C3-C4 81°; C6-C7-O8-C9 168°; C7-O8-C9-C10 178°; O8-C9-C10-F11 174° | 1.44 |
| 4 | C1-S2-C3-C4 174°; C6-C7-O8-C9 179°; C7-O8-C9-C10 -66°; O8-C9-C10-F11 -39° | 2.02 |
| 5 | C1-S2-C3-C4 176°; C6-C7-O8-C9 165°; C7-O8-C9-C10 175°; O8-C9-C10-F11 64° | 3.56 |

CS[C@H]1CCC[C@H](OC[C@@]2(F)Cc3ccncc3S2)NC1:

| conformer | shape | relative energy (kcal/mol) |
| --- | --- | --- |
| 1 | C1-S2-C3-C4 56°; C6-C7-O8-C9 174°; C7-O8-C9-C10 178°; O8-C9-C10-F11 -67° | 0.00 |
| 2 | C1-S2-C3-C4 56°; C6-C7-O8-C9 173°; C7-O8-C9-C10 173°; O8-C9-C10-F11 66° | 0.06 |
| 3 | C1-S2-C3-C4 164°; C6-C7-O8-C9 -65°; C7-O8-C9-C10 -146°; O8-C9-C10-F11 -171° | 0.22 |
| 4 | C1-S2-C3-C4 75°; C6-C7-O8-C9 59°; C7-O8-C9-C10 177°; O8-C9-C10-F11 -176° | 1.07 |
| 5 | C1-S2-C3-C4 73°; C6-C7-O8-C9 165°; C7-O8-C9-C10 175°; O8-C9-C10-F11 -176° | 1.39 |

CS[C@H]1CCC[C@@H](OC[C@]2(F)Cc3ccncc3S2)NC1:

| conformer | shape | relative energy (kcal/mol) |
| --- | --- | --- |
| 1 | C1-S2-C3-C4 -70°; C6-C7-O8-C9 -176°; C7-O8-C9-C10 80°; O8-C9-C10-F11 -76° | 0.00 |
| 2 | C1-S2-C3-C4 61°; C6-C7-O8-C9 174°; C7-O8-C9-C10 80°; O8-C9-C10-F11 162° | 0.70 |
| 3 | C1-S2-C3-C4 -69°; C6-C7-O8-C9 -164°; C7-O8-C9-C10 -169°; O8-C9-C10-F11 177° | 0.71 |
| 4 | C1-S2-C3-C4 66°; C6-C7-O8-C9 -172°; C7-O8-C9-C10 109°; O8-C9-C10-F11 173° | 2.74 |
| 5 | C1-S2-C3-C4 -175°; C6-C7-O8-C9 62°; C7-O8-C9-C10 162°; O8-C9-C10-F11 -68° | 3.84 |